## Bond strengths (calculated, isolated molecules, 298.15 K, some bonds left out, ±0.03 eV)

### O=C(O)c1cc(CC=NO)cc(C(F)F)c1

bond	radicals formed	bond dissociation enthalpy (eV)
C-O	O=[C]c1cc(CC=NO)cc(C(F)F)c1 + [OH]	4.768
C-C	O=[C]O + ON=CCc1c[c]cc(C(F)F)c1	4.625
C-C	O=C(O)c1c[c]cc(C(F)F)c1 + [CH2]C=NO	3.865
C-C	[CH2]c1cc(C(=O)O)cc(C(F)F)c1 + [CH]=NO	3.691
N-O	[N]=CCc1cc(C(=O)O)cc(C(F)F)c1 + [OH]	2.698
C-C	O=C(O)c1c[c]cc(CC=NO)c1 + F[CH]F	4.577
C-F	O=C(O)c1cc([CH]F)cc(CC=NO)c1 + [F]	4.669
O-H	[O]C(=O)c1cc(CC=NO)cc(C(F)F)c1 + [H]	4.773
C-H	O=C(O)c1[c]c(CC=NO)cc(C(F)F)c1 + [H]	4.973
C-H	O=C(O)c1cc([CH]C=NO)cc(C(F)F)c1 + [H]	3.448
C-H	O=C(O)c1cc(C[C]=NO)cc(C(F)F)c1 + [H]	4.557
O-H	[O]N=CCc1cc(C(=O)O)cc(C(F)F)c1 + [H]	3.675
C-H	O=C(O)c1cc(CC=NO)[c]c(C(F)F)c1 + [H]	4.940
C-H	O=C(O)c1cc(CC=NO)cc([C](F)F)c1 + [H]	4.069
C-H	O=C(O)c1[c]c(C(F)F)cc(CC=NO)c1 + [H]	4.985

### O=C(O)c1cc(S)c[nH]1

bond	radicals formed	bond dissociation enthalpy (eV)
C-O	O=[C]c1cc(S)c[nH]1 + [OH]	4.775
C-C	O=[C]O + Sc1c[c][nH]c1	5.067
C-S	O=C(O)c1c[c]c[nH]1 + [SH]	4.071
O-H	[O]C(=O)c1cc(S)c[nH]1 + [H]	4.843
C-H	O=C(O)c1[c]c(S)c[nH]1 + [H]	5.253
S-H	O=C(O)c1cc([S])c[nH]1 + [H]	3.361
C-H	O=C(O)c1cc(S)[c][nH]1 + [H]	5.244
N-H	O=C(O)C1=CC(S)=C[N]1 + [H]	4.181

### O=C(O)c1cc(SC=NO)ccc1C(O)C(=NO)c1conn1

bond	radicals formed	bond dissociation enthalpy (eV)
C-O	O=[C]c1cc(SC=NO)ccc1C(O)C(=NO)c1conn1 + [OH]	4.853
C-C	O=[C]O + ON=CSc1c[c]c(C(O)C(=NO)c2conn2)cc1	4.660
C-S	O=C(O)c1c[c]ccc1C(O)C(=NO)c1conn1 + ON=C[S]	3.577
C-S	O=C(O)c1cc([S])ccc1C(O)C(=NO)c1conn1 + [CH]=NO	3.286
N-O	[N]=CSc1ccc(C(O)C(=NO)c2conn2)c(C(=O)O)c1 + [OH]	2.707
C-C	O=C(O)c1[c]ccc(SC=NO)c1 + O[CH]C(=NO)c1conn1	3.635
C-O	O=C(O)c1cc(SC=NO)ccc1[CH]C(=NO)c1conn1 + [OH]	3.585
C-C	O=C(O)c1cc(SC=NO)ccc1[CH]O + ON=[C]c1conn1	3.392
N-O	[N]=C(c1conn1)C(O)c1ccc(SC=NO)cc1C(=O)O + [OH]	2.955
C-C	O=C(O)c1cc(SC=NO)ccc1C(O)[C]=NO + [c]1conn1	5.344
O-H	[O]C(=O)c1cc(SC=NO)ccc1C(O)C(=NO)c1conn1 + [H]	4.882
C-H	O=C(O)c1[c]c(SC=NO)ccc1C(O)C(=NO)c1conn1 + [H]	5.086
C-H	O=C(O)c1cc(S[C]=NO)ccc1C(O)C(=NO)c1conn1 + [H]	4.494
O-H	[O]N=CSc1ccc(C(O)C(=NO)c2conn2)c(C(=O)O)c1 + [H]	3.850
C-H	O=C(O)c1cc(SC=NO)[c]cc1C(O)C(=NO)c1conn1 + [H]	5.033
C-H	O=C(O)c1cc(SC=NO)c[c]c1C(O)C(=NO)c1conn1 + [H]	5.085
C-H	O=C(O)c1cc(SC=NO)ccc1[C](O)C(=NO)c1conn1 + [H]	3.603
O-H	[O]C(C(=NO)c1conn1)c1ccc(SC=NO)cc1C(=O)O + [H]	4.802
O-H	[O]N=C(c1conn1)C(O)c1ccc(SC=NO)cc1C(=O)O + [H]	3.810

### O=C(O)c1cc2c(c(NS(=O)(=O)c3cnsn3)c1)NCC2

bond	radicals formed	bond dissociation enthalpy (eV)
C-O	O=[C]c1cc2c(c(NS(=O)(=O)c3cnsn3)c1)NCC2 + [OH]	4.742
C-C	O=[C]O + O=S(=O)(Nc1c[c]cc2c1NCC2)c1cnsn1	4.709
C-N	O=C(O)c1c[c]c2c(c1)CCN2 + [NH]S(=O)(=O)c1cnsn1	4.740
N-S	[NH]c1cc(C(=O)O)cc2c1NCC2 + O=[S](=O)c1cnsn1	2.819
C-S	O=C(O)c1cc2c(c(N[S](=O)=O)c1)NCC2 + [c]1cnsn1	3.637
O-H	[O]C(=O)c1cc2c(c(NS(=O)(=O)c3cnsn3)c1)NCC2 + [H]	4.684
C-H	O=C(O)c1[c]c2c(c(NS(=O)(=O)c3cnsn3)c1)NCC2 + [H]	4.976
N-H	O=C(O)c1cc2c(c([N]S(=O)(=O)c3cnsn3)c1)NCC2 + [H]	3.829
C-H	O=C(O)c1cc2c(c(NS(=O)(=O)c3[c]nsn3)c1)NCC2 + [H]	5.039
C-H	O=C(O)c1[c]c(NS(=O)(=O)c2cnsn2)c2c(c1)CCN2 + [H]	4.924
N-H	O=C(O)c1cc2c(c(NS(=O)(=O)c3cnsn3)c1)[N]CC2 + [H]	3.648
C-H	O=C(O)c1cc2c(c(NS(=O)(=O)c3cnsn3)c1)N[CH]C2 + [H]	3.973
C-H	O=C(O)c1cc2c(c(NS(=O)(=O)c3cnsn3)c1)NC[CH]2 + [H]	3.635